# Calculated bond lengths and angles of FC(F)(F)Oc1cc(S)no1 (isolated molecules, atoms numbered as in the SMILES, hydrogens last)

| bond | length (Å) |
| --- | --- |
| F1-C2 | 1.312 |
| C2-F3 | 1.327 |
| C2-F4 | 1.327 |
| C2-O5 | 1.363 |
| O5-C6 | 1.350 |
| C6:C7 | 1.352 |
| C7:C8 | 1.424 |
| C8-S9 | 1.743 |
| C8:N10 | 1.310 |
| N10:O11 | 1.412 |
| O11:C6 | 1.324 |
| C7-H12 | 1.072 |
| S9-H13 | 1.338 |

| angle | value (degrees) |
| --- | --- |
| F1-C2-F3 | 109.2 |
| F1-C2-F4 | 109.2 |
| F1-C2-O5 | 106.9 |
| F3-C2-F4 | 107.8 |
| F3-C2-O5 | 111.8 |
| F4-C2-O5 | 111.8 |
| C2-O5-C6 | 117.3 |
| O5-C6-C7 | 135.1 |
| O5-C6-O11 | 112.0 |
| C7-C6-O11 | 112.9 |
| C6-C7-C8 | 101.5 |
| C7-C8-S9 | 125.3 |
| C7-C8-N10 | 113.0 |
| S9-C8-N10 | 121.7 |